Enthalpies of isomers, calculated (gas phase, 298.15 K)

**C7H11NO4S (±0.2 kcal/mol)**

isomer: ΔH relative to the lowest isomer listed (kcal/mol)
CC(=O)N/C=C/C(=O)CS(C)(=O)=O: 4.8
CC(=O)N/C=C\C(=O)CS(C)(=O)=O: 0.0

**C13H16FNO (±0.7 kcal/mol)**

C=C[C@H](COC)N/C=C\c1ccc(F)cc1: 39.4
C=C[C@H](CF)N/C=C\c1ccc(OC)cc1: 38.5
C=CCCC(=O)N(C)Cc1ccc(F)cc1: 8.9
C=CCCN(C)C(=O)Cc1ccc(F)cc1: 8.6
CC(C)(C)/C=N/C(=O)Cc1ccc(F)cc1: 0.0

**C8H11F3O2 (±0.2 kcal/mol)**

C=CO[C@H](/C=C\CC)OC(F)(F)F: 1.4
C=CO[C@H](/C=C/CC)OC(F)(F)F: 0.0